**Enthalpies of homolysis, calculated (gas phase, 298.15 K, some bonds left out, ±2 kJ/mol)**

CS(=O)(=O)C1CCCC(S)O1

bond,radicals formed,enthalpy of homolysis (kJ/mol)
C-H,[CH2]S(=O)(=O)C1CCCC(S)O1 + [H] (hydrogen atom),437.7
C-H,CS(=O)(=O)C1CC[CH]C(S)O1 + [H] (hydrogen atom),420.4
C-H,CS(=O)(=O)C1C[CH]CC(S)O1 + [H] (hydrogen atom),412.8
C-H,CS(=O)(=O)[C]1CCCC(S)O1 + [H] (hydrogen atom),397.6
C-H,CS(=O)(=O)C1CCC[C](S)O1 + [H] (hydrogen atom),390.9
S-H,CS(=O)(=O)C1CCCC([S])O1 + [H] (hydrogen atom),364.2
C-S,CS(=O)(=O)C1CCC[CH]O1 + [SH] (sulfanyl radical),304.4
C-S,[CH3] (methyl radical) + O=[S](=O)C1CCCC(S)O1,294.1
C-S,C[S](=O)=O + SC1CCC[CH]O1,283.8

CS(=O)(=O)C1CCCC([N+](=O)[O-])O1

bond,radicals formed,enthalpy of homolysis (kJ/mol)
C-H,CS(=O)(=O)C1C[CH]CC([N+](=O)[O-])O1 + [H] (hydrogen atom),415.6
C-H,CS(=O)(=O)[C]1CCCC([N+](=O)[O-])O1 + [H] (hydrogen atom),392.3
C-H,CS(=O)(=O)C1CCC[C]([N+](=O)[O-])O1 + [H] (hydrogen atom),377.7
C-S,[CH3] (methyl radical) + O=[N+]([O-])C1CCCC([S](=O)=O)O1,299.1
C-S,C[S](=O)=O + O=[N+]([O-])C1CCC[CH]O1,277.3
C-N,CS(=O)(=O)C1CCC[CH]O1 + O=[N+][O-],242.5

CS(=O)(=O)C1CCCC(c2ccccc2)O1

bond,radicals formed,enthalpy of homolysis (kJ/mol)
C-H,CS(=O)(=O)C1CCCC(c2cc[c]cc2)O1 + [H] (hydrogen atom),472.4
C-H,CS(=O)(=O)C1CCCC(c2[c]cccc2)O1 + [H] (hydrogen atom),472.3
C-H,CS(=O)(=O)C1CCCC(c2c[c]ccc2)O1 + [H] (hydrogen atom),471.7
C-H,[CH2]S(=O)(=O)C1CCCC(c2ccccc2)O1 + [H] (hydrogen atom),437.7
C-C,CS(=O)(=O)C1CCC[CH]O1 + [c]1ccccc1 (phenyl radical),425.5
C-H,CS(=O)(=O)C1CC[CH]C(c2ccccc2)O1 + [H] (hydrogen atom),422.0
C-H,CS(=O)(=O)C1C[CH]CC(c2ccccc2)O1 + [H] (hydrogen atom),416.0
C-H,CS(=O)(=O)[C]1CCCC(c2ccccc2)O1 + [H] (hydrogen atom),396.6
C-H,CS(=O)(=O)C1CCC[C](c2ccccc2)O1 + [H] (hydrogen atom),363.0
C-S,[CH3] (methyl radical) + O=[S](=O)C1CCCC(c2ccccc2)O1,294.2
C-S,C[S](=O)=O + [CH]1CCCC(c2ccccc2)O1,286.5

CS(=O)(=O)C1CCCCO1

bond,radicals formed,enthalpy of homolysis (kJ/mol)
C-H,[CH2]S(=O)(=O)C1CCCCO1 + [H] (hydrogen atom),438.2
C-H,CS(=O)(=O)C1CC[CH]CO1 + [H] (hydrogen atom),420.1
C-H,CS(=O)(=O)C1C[CH]CCO1 + [H] (hydrogen atom),415.9
C-H,CS(=O)(=O)C1CCC[CH]O1 + [H] (hydrogen atom),405.2
C-H,CS(=O)(=O)[C]1CCCCO1 + [H] (hydrogen atom),395.4
C-S,[CH3] (methyl radical) + O=[S](=O)C1CCCCO1,291.2
C-S,C[S](=O)=O + [CH]1CCCCO1,283.3

CSC1CCCC(Br)O1

bond,radicals formed,enthalpy of homolysis (kJ/mol)
C-H,CSC1[CH]CCC(Br)O1 + [H] (hydrogen atom),421.3
C-H,CSC1C[CH]CC(Br)O1 + [H] (hydrogen atom),417.5
C-H,CSC1CCC[C](Br)O1 + [H] (hydrogen atom),409.4
C-H,[CH2]SC1CCCC(Br)O1 + [H] (hydrogen atom),398.4
C-H,CS[C]1CCCC(Br)O1 + [H] (hydrogen atom),387.4
C-S,[CH3] (methyl radical) + [S]C1CCCC(Br)O1,314.7
C-S,C[S] + BrC1CCC[CH]O1,302.9
C-Br,CSC1CCC[CH]O1 + [Br] (bromine atom),297.0

CSC1CCCC(C(F)(F)F)O1

bond,radicals formed,enthalpy of homolysis (kJ/mol)
C-F,CSC1CCCC([C](F)F)O1 + [F] (fluorine atom),533.8
C-H,CSC1CC[CH]C(C(F)(F)F)O1 + [H] (hydrogen atom),423.3
C-H,CSC1C[CH]CC(C(F)(F)F)O1 + [H] (hydrogen atom),415.9
C-H,CSC1[CH]CCC(C(F)(F)F)O1 + [H] (hydrogen atom),415.0
C-C,CSC1CCC[CH]O1 + F[C](F)F,406.6
C-H,[CH2]SC1CCCC(C(F)(F)F)O1 + [H] (hydrogen atom),404.1
C-H,CSC1CCC[C](C(F)(F)F)O1 + [H] (hydrogen atom),403.4
C-H,CS[C]1CCCC(C(F)(F)F)O1 + [H] (hydrogen atom),390.5
C-S,[CH3] (methyl radical) + FC(F)(F)C1CCCC([S])O1,316.3
C-S,C[S] + FC(F)(F)C1CCC[CH]O1,304.5

CSC1CCCC(C(N)=O)O1

bond,radicals formed,enthalpy of homolysis (kJ/mol)
N-H,CSC1CCCC(C([NH])=O)O1 + [H] (hydrogen atom),474.8
C-N,CSC1CCCC([C]=O)O1 + [NH2] (amino radical),426.6
C-H,CSC1CC[CH]C(C(N)=O)O1 + [H] (hydrogen atom),420.0
C-H,CSC1C[CH]CC(C(N)=O)O1 + [H] (hydrogen atom),415.6
C-H,CSC1[CH]CCC(C(N)=O)O1 + [H] (hydrogen atom),414.1
C-H,[CH2]SC1CCCC(C(N)=O)O1 + [H] (hydrogen atom),395.7
C-H,CS[C]1CCCC(C(N)=O)O1 + [H] (hydrogen atom),387.7
C-H,CSC1CCC[C](C(N)=O)O1 + [H] (hydrogen atom),377.1
C-C,CSC1CCC[CH]O1 + N[C]=O,363.9
C-S,[CH3] (methyl radical) + NC(=O)C1CCCC([S])O1,313.5
C-S,C[S] + NC(=O)C1CCC[CH]O1,301.1

CSC1CCCC(C2CC2)O1

bond,radicals formed,enthalpy of homolysis (kJ/mol)
C-H,CSC1CCCC(C2[CH]C2)O1 + [H] (hydrogen atom),455.8
C-H,CSC1CCCC([C]2CC2)O1 + [H] (hydrogen atom),450.9
C-H,CSC1CC[CH]C(C2CC2)O1 + [H] (hydrogen atom),420.2
C-H,CSC1C[CH]CC(C2CC2)O1 + [H] (hydrogen atom),414.6
C-H,CSC1[CH]CCC(C2CC2)O1 + [H] (hydrogen atom),413.4
C-C,CSC1CCC[CH]O1 + [CH]1CC1,411.3
C-H,[CH2]SC1CCCC(C2CC2)O1 + [H] (hydrogen atom),400.2
C-H,CSC1CCC[C](C2CC2)O1 + [H] (hydrogen atom),395.9
C-H,CS[C]1CCCC(C2CC2)O1 + [H] (hydrogen atom),386.2
C-S,[CH3] (methyl radical) + [S]C1CCCC(C2CC2)O1,313.0
C-S,C[S] + [CH]1CCCC(C2CC2)O1,301.1